Conformers of CN(C)CC(=S)OCP(C)C (calculated, gas phase, atoms numbered as in the SMILES, hydrogens last, from a machine-learned potential, ±0.1 kcal/mol)

| conformer | shape | relative energy (kcal/mol) |
| --- | --- | --- |
| 1 | C1-N2-C4-C5 172°; N2-C4-C5-S6 137°; C4-C5-O7-C8 178°; C5-O7-C8-P9 -172°; O7-C8-P9-C10 50° | 0.00 |
| 2 | C1-N2-C4-C5 63°; N2-C4-C5-S6 90°; C4-C5-O7-C8 176°; C5-O7-C8-P9 180°; O7-C8-P9-C10 -51° | 0.06 |
| 3 | C1-N2-C4-C5 -67°; N2-C4-C5-S6 92°; C4-C5-O7-C8 176°; C5-O7-C8-P9 108°; O7-C8-P9-C10 50° | 0.60 |